Calculated geometry (gas phase, Å, at the energy minimum)

21
C6H11NO3
C -1.5599 1.7070 2.1887
H 1.9508 0.2260 0.9975
H -1.3000 2.2930 3.0641
H 0.6232 -1.6036 1.0619
O -0.8584 -0.9205 -2.9521
N 1.1599 0.0368 -2.5853
H -2.4060 1.0578 2.4155
O 0.6415 0.8338 2.4063
H 0.9985 0.6882 -3.3317
O 1.8423 -0.2203 0.1492
C 0.3954 -1.6829 -1.0549
H -0.6045 0.8098 -0.3474
C 0.5918 -0.8926 0.2309
H 1.8599 0.2331 -1.8897
H 1.2830 -2.2967 -1.2122
C -0.3876 0.8718 1.7587
H -0.4672 -2.3376 -0.9569
H -1.5048 -0.4306 0.4914
C -0.5440 0.0900 0.4752
C 0.1547 -0.8238 -2.2827
H -1.8686 2.3614 1.3736
SMILES: CC(=O)C[C@H](O)CC(N)=O

19
C6H7F3O3
O -0.7602 -0.4352 2.7242
H 1.0482 -1.4352 2.5464
H -1.2172 -1.2180 2.4073
O -1.5300 -1.7928 -1.5127
F -0.3182 0.2576 -3.4265
C -0.0154 0.9165 0.2041
C 0.2247 0.7090 -2.3024
H -1.6204 0.9050 -1.3095
O -0.0982 -1.4463 0.1724
H 1.6787 -0.4427 0.4181
C -0.6551 0.4528 -1.0987
H 1.1103 0.3229 2.7179
C 0.5682 -0.4995 2.2528
F 1.4237 0.1213 -2.1632
H -0.7882 1.2418 0.8969
C -0.8402 -1.0493 -0.8863
C 0.6436 -0.3503 0.7488
H 0.7002 1.7228 0.0665
F 0.4454 2.0196 -2.4560
SMILES: O=C1O[C@H](CO)C[C@H]1C(F)(F)F

19
C6H7F3O3
C -0.3047 -0.8429 0.0957
H 1.6548 -1.0271 1.0257
C 1.2618 0.9442 0.3243
H -0.5857 0.4588 -3.1259
H -1.2550 -0.3892 0.3747
H -1.5620 -0.8455 -2.4398
F -0.5624 0.8178 2.5337
C 0.1279 -0.2993 -1.2606
C -1.0032 0.0581 -2.1998
C 0.3806 -0.1227 2.4386
H -1.4509 1.7893 -1.4695
H 0.8208 -0.9786 -1.7629
O 1.8872 1.8466 0.7861
F 1.3972 0.2327 3.2159
F -0.1349 -1.2544 2.9410
O -1.9136 0.9599 -1.6135
H -0.4083 -1.9238 0.0940
O 0.8453 0.9185 -0.9652
C 0.8052 -0.3422 1.0076
SMILES: O=C1O[C@H](CO)C[C@@H]1C(F)(F)F